**Proton affinities (computed, gas phase, 298.15 K, ±0.5 kcal/mol)**

OCCNCc1ccccc1

ion formed	atom	proton affinity (kcal/mol)
OCC[NH2+]Cc1ccccc1	N	231.3

OCNCBr

ion formed	atom	proton affinity (kcal/mol)
OC[NH2+]CBr	N	203.9